Bonds broken and formed, calculated (isolated molecules, 298.15 K, bond dissociation enthalpies in kJ/mol, machine-learned potential, ±2 kJ/mol)

CC(=O)CC(Br)Oc1ccccc1 + ClCl → CC(=O)Cl + ClCC(Br)Oc1ccccc1
Broken: C-C in CC(=O)CC(Br)Oc1ccccc1 342.0, Cl-Cl in ClCl 242.0
Formed: C-Cl in CC(=O)Cl 352.4, C-Cl in ClCC(Br)Oc1ccccc1 339.4
ΔH = 584.0 - 691.8 = -107.8 kJ/mol

CC(=O)CC(C)Br + N → CC(=O)CC(C)N + Br
Broken: C-Br in CC(=O)CC(C)Br 297.0, N-H in N 448.6
Formed: C-N in CC(=O)CC(C)N 366.5, Br-H in Br 364.7
ΔH = 745.6 - 731.2 = 14.4 kJ/mol

CC(=O)CCC(S)Br + O → CC(=O)CO + CC(S)Br
Broken: C-C in CC(=O)CCC(S)Br 351.5, O-H in O 496.4
Formed: C-O in CC(=O)CO 378.1, C-H in CC(S)Br 419.5
ΔH = 847.9 - 797.6 = 50.3 kJ/mol

CC(=O)NC(Br)C[Si](C)(C)C + Cl → CCl + C[Si](C)(C)CC(Br)NC=O
Broken: C-C in CC(=O)NC(Br)C[Si](C)(C)C 375.4, Cl-H in Cl 431.1
Formed: C-Cl in CCl 349.7, C-H in C[Si](C)(C)CC(Br)NC=O 396.8
ΔH = 806.5 - 746.5 = 60.0 kJ/mol

CC(=O)OC(Br)CC(N)=O + [H][H] → CC=O + NC(=O)CC(O)Br
Broken: C-O in CC(=O)OC(Br)CC(N)=O 404.2, H-H in [H][H] 435.4
Formed: C-H in CC=O 372.9, O-H in NC(=O)CC(O)Br 457.0
ΔH = 839.6 - 829.9 = 9.7 kJ/mol

CC(=O)OCC(C)Br + F → CC(=O)F + CC(Br)CO
Broken: C-O in CC(=O)OCC(C)Br 415.6, F-H in F 570.3
Formed: C-F in CC(=O)F 509.2, O-H in CC(Br)CO 445.3
ΔH = 985.9 - 954.5 = 31.4 kJ/mol